## Bond strengths, calculated (gas phase, 298.15 K, from a machine-learned potential, ±2 kJ/mol)

### CC(=O)OCC(=O)C=CCS(C)(=O)=O

{"bond": "C-C", "radicals_formed": "methyl radical ([CH3]) + CS(=O)(=O)CC=CC(=O)CO[C]=O", "bond_dissociation_enthalpy_kj_per_mol": 406}
{"bond": "C-O", "radicals_formed": "acetyl radical (C[C]=O) + CS(=O)(=O)CC=CC(=O)C[O]", "bond_dissociation_enthalpy_kj_per_mol": 423}
{"bond": "C-O", "radicals_formed": "CC([O])=O + [CH2]C(=O)C=CCS(C)(=O)=O", "bond_dissociation_enthalpy_kj_per_mol": 341}
{"bond": "C-C", "radicals_formed": "[CH2]OC(C)=O + CS(=O)(=O)CC=C[C]=O", "bond_dissociation_enthalpy_kj_per_mol": 348}
{"bond": "C-C", "radicals_formed": "CC(=O)OC[C]=O + [CH]=CCS(C)(=O)=O", "bond_dissociation_enthalpy_kj_per_mol": 408}
{"bond": "C-C", "radicals_formed": "[CH]=CC(=O)COC(C)=O + [CH2]S(C)(=O)=O", "bond_dissociation_enthalpy_kj_per_mol": 438}
{"bond": "C-S", "radicals_formed": "[CH2]C=CC(=O)COC(C)=O + C[S](=O)=O", "bond_dissociation_enthalpy_kj_per_mol": 233}
{"bond": "C-S", "radicals_formed": "CC(=O)OCC(=O)C=CC[S](=O)=O + methyl radical ([CH3])", "bond_dissociation_enthalpy_kj_per_mol": 310}
{"bond": "C-H", "radicals_formed": "[CH2]C(=O)OCC(=O)C=CCS(C)(=O)=O + hydrogen atom ([H])", "bond_dissociation_enthalpy_kj_per_mol": 412}
{"bond": "C-H", "radicals_formed": "CC(=O)O[CH]C(=O)C=CCS(C)(=O)=O + hydrogen atom ([H])", "bond_dissociation_enthalpy_kj_per_mol": 375}
{"bond": "C-H", "radicals_formed": "CC(=O)OCC(=O)[C]=CCS(C)(=O)=O + hydrogen atom ([H])", "bond_dissociation_enthalpy_kj_per_mol": 453}
{"bond": "C-H", "radicals_formed": "CC(=O)OCC(=O)C=[C]CS(C)(=O)=O + hydrogen atom ([H])", "bond_dissociation_enthalpy_kj_per_mol": 456}
{"bond": "C-H", "radicals_formed": "CC(=O)OCC(=O)C=C[CH]S(C)(=O)=O + hydrogen atom ([H])", "bond_dissociation_enthalpy_kj_per_mol": 367}
{"bond": "C-H", "radicals_formed": "[CH2]S(=O)(=O)CC=CC(=O)COC(C)=O + hydrogen atom ([H])", "bond_dissociation_enthalpy_kj_per_mol": 435}

### COCOc1cccc(OC)c1

{"bond": "C-O", "radicals_formed": "methyl radical ([CH3]) + COc1cccc(OC[O])c1", "bond_dissociation_enthalpy_kj_per_mol": 351}
{"bond": "C-O", "radicals_formed": "methoxy radical (C[O]) + [CH2]Oc1cccc(OC)c1", "bond_dissociation_enthalpy_kj_per_mol": 373}
{"bond": "C-O", "radicals_formed": "[CH2]OC + COc1cccc([O])c1", "bond_dissociation_enthalpy_kj_per_mol": 284}
{"bond": "C-O", "radicals_formed": "COC[O] + COc1c[c]ccc1", "bond_dissociation_enthalpy_kj_per_mol": 420}
{"bond": "C-O", "radicals_formed": "COCOc1c[c]ccc1 + methoxy radical (C[O])", "bond_dissociation_enthalpy_kj_per_mol": 425}
{"bond": "C-O", "radicals_formed": "COCOc1cccc([O])c1 + methyl radical ([CH3])", "bond_dissociation_enthalpy_kj_per_mol": 269}
{"bond": "C-H", "radicals_formed": "[CH2]OCOc1cccc(OC)c1 + hydrogen atom ([H])", "bond_dissociation_enthalpy_kj_per_mol": 409}
{"bond": "C-H", "radicals_formed": "CO[CH]Oc1cccc(OC)c1 + hydrogen atom ([H])", "bond_dissociation_enthalpy_kj_per_mol": 408}
{"bond": "C-H", "radicals_formed": "COCOc1[c]ccc(OC)c1 + hydrogen atom ([H])", "bond_dissociation_enthalpy_kj_per_mol": 478}
{"bond": "C-H", "radicals_formed": "COCOc1c[c]cc(OC)c1 + hydrogen atom ([H])", "bond_dissociation_enthalpy_kj_per_mol": 471}
{"bond": "C-H", "radicals_formed": "COCOc1cc[c]c(OC)c1 + hydrogen atom ([H])", "bond_dissociation_enthalpy_kj_per_mol": 475}
{"bond": "C-H", "radicals_formed": "[CH2]Oc1cccc(OCOC)c1 + hydrogen atom ([H])", "bond_dissociation_enthalpy_kj_per_mol": 408}
{"bond": "C-H", "radicals_formed": "COCOc1[c]c(OC)ccc1 + hydrogen atom ([H])", "bond_dissociation_enthalpy_kj_per_mol": 473}